**Acidities, calculated (isolated molecules, 298.15 K, machine-learned potential, ±0.5 kcal/mol)**

FC(F)(F)c1nnc2scnc2c1CCc1cc[nH]c1:

| ion formed | atom | deprotonation enthalpy (kcal/mol) |
| --- | --- | --- |
| FC(F)(F)c1nnc2scnc2c1CCc1cc[n-]c1 | N | 346.1 |

FC(F)(F)c1nnc[nH]1:

| ion formed | atom | deprotonation enthalpy (kcal/mol) |
| --- | --- | --- |
| FC(F)(F)c1nnc[n-]1 | N | 323.5 |

FC(F)(F)c1nnn[nH]1:

| ion formed | atom | deprotonation enthalpy (kcal/mol) |
| --- | --- | --- |
| FC(F)(F)c1nnn[n-]1 | N | 315.0 |

FC(F)(F)n1ccnc1NCC1CCC1:

| ion formed | atom | deprotonation enthalpy (kcal/mol) |
| --- | --- | --- |
| FC(F)(F)n1ccnc1[N-]CC1CCC1 | N | 350.4 |